**Dissociation curves of CS[C@@H](Br)CO and N-methylacetamide, CNC(C)=O, O···H, calculated (gas phase, molecules kept rigid in the shapes that they have in contact, zero with the same shapes far apart, ±0.4 kJ/mol)**

| distance (Å) | energy (kJ/mol) |
| --- | --- |
| 1.56 | -22.6 |
| 1.76 | -42.7 |
| 1.96 | -47.2 |
| 2.16 | -44.7 |
| 2.36 | -39.6 |
| 2.66 | -31.2 |
| 2.96 | -23.9 |
| 3.46 | -15.3 |
| 3.96 | -10.0 |
| 4.96 | -4.9 |
| 5.96 | -2.6 |
| 7.96 | -1.1 |